Distorted molecules, computed positions (Å) and forces (eV/Å, ±0.009). Atoms in the order of the SMILES, hydrogens last

COC/C=C\C=N\c1ccccc1:

Energy above the relaxed shape: 10.360 eV

{"atoms": ["C", "O", "C", "C", "C", "C", "N", "C", "C", "C", "C", "C", "C", "H", "H", "H", "H", "H", "H", "H", "H", "H", "H", "H", "H", "H"],
 "positions": [[-3.332, -1.697, 0.453], [-1.829, -1.704, 0.581], [-1.526, -2.814, 1.272], [0.033, -2.767, 1.657], [0.882, -2.01, 1.203], [0.717, -0.708, 0.443], [1.857, 0.095, 0.388], [1.478, 1.282, -0.527], [0.551, 1.385, -1.705], [0.569, 2.413, -2.211], [1.37, 3.645, -1.809], [2.297, 3.675, -0.75], [2.317, 2.454, -0.162], [-3.901, -1.632, 1.495], [-3.549, -0.84, 0.069], [-3.585, -2.723, -0.11], [-2.071, -2.925, 2.437], [-1.701, -3.511, 0.905], [0.203, -3.699, 2.235], [1.883, -2.142, 1.555], [-0.09, -0.454, 0.015], [0.276, 0.54, -1.88], [-0.17, 2.608, -3.154], [1.308, 4.465, -2.556], [2.992, 4.349, -0.437], [2.958, 2.123, 0.514]],
 "forces": [[1.801, -6.378, 3.376], [-3.822, 1.288, -0.341], [7.362, 18.268, 15.249], [-8.773, -6.937, 1.85], [5.523, 6.787, -2.644], [10.056, -1.201, 3.72], [-5.646, -0.527, -2.515], [2.763, 1.958, 1.778], [6.262, -9.108, 14.079], [-1.263, 20.247, -10.75], [-0.427, 0.229, -1.528], [-3.41, -2.378, -2.804], [-4.057, -4.441, -1.877], [1.584, -0.735, -1.726], [-1.407, 4.738, -3.393], [0.02, 2.676, 1.062], [1.05, 0.619, -2.939], [-4.951, -19.747, -10.68], [0.601, 0.911, -0.202], [0.691, 0.05, -0.124], [-5.846, 1.731, -2.981], [-4.393, -9.058, -2.978], [2.03, -0.23, 2.015], [-0.116, -0.496, 0.856], [1.36, 2.372, 0.221], [3.003, -0.638, 3.275]]}

Clc1ccc(-c2cc(-c3ccncc3)no2)cc1:

Energy above the relaxed shape: 2.967 eV

{"atoms": ["Cl", "C", "C", "C", "C", "C", "C", "C", "C", "C", "C", "N", "C", "C", "N", "O", "C", "C", "H", "H", "H", "H", "H", "H", "H", "H", "H"],
 "positions": [[4.685, -0.904, 4.64], [3.54, -0.854, 3.329], [3.744, -1.568, 2.261], [2.855, -1.477, 1.239], [1.726, -0.558, 1.344], [0.688, -0.462, 0.231], [-0.332, 0.338, 0.203], [-0.86, -0.064, -1.194], [-1.938, 0.459, -1.889], [-2.276, -0.029, -3.215], [-3.471, 0.429, -3.778], [-4.263, 1.388, -3.237], [-3.917, 1.844, -2.068], [-2.78, 1.362, -1.171], [-0.029, -1.021, -1.695], [0.917, -1.222, -0.8], [1.633, 0.233, 2.548], [2.57, 0.055, 3.429], [4.59, -2.343, 2.265], [2.913, -2.031, 0.317], [-0.708, 1.079, 0.836], [-1.798, -0.795, -3.608], [-3.729, 0.134, -4.747], [-4.596, 2.576, -1.647], [-2.579, 1.878, -0.356], [0.792, 0.877, 2.549], [2.546, 0.728, 4.4]],
 "forces": [[0.077, -0.224, 0.059], [2.189, 1.093, 3.576], [2.705, -4.438, -2.372], [-3.309, 1.791, -1.556], [1.026, -1.064, -0.09], [4.837, -0.244, 5.149], [-3.063, -0.524, -4.908], [4.392, -1.58, 2.634], [-2.926, 0.848, -0.527], [-3.695, 4.132, 3.329], [1.58, 0.612, 1.162], [0.444, -0.53, -0.455], [1.481, -0.467, 3.286], [-2.581, -1.725, -8.846], [-3.293, 2.009, -1.286], [1.031, -1.119, 0.101], [-2.446, -1.488, -5.682], [0.024, 3.792, 6.284], [-1.325, 1.384, -0.268], [0.282, -0.263, 0.05], [-0.268, 0.619, 0.8], [2.521, -3.167, -1.873], [-0.517, -0.647, -1.199], [0.113, 0.154, 0.038], [0.968, 1.782, 3.823], [-0.344, 0.811, 0.767], [0.101, -1.548, -1.995]]}

CC#Cc1cc(S(C)(=O)=O)no1:

Energy above the relaxed shape: 1.618 eV

{"atoms": ["C", "C", "C", "C", "C", "C", "S", "C", "O", "O", "N", "O", "H", "H", "H", "H", "H", "H", "H"],
 "positions": [[-0.51, -4.696, -1.544], [-0.47, -3.342, -1.164], [-0.36, -2.165, -0.825], [-0.151, -0.748, -0.443], [0.672, -0.177, 0.551], [0.198, 1.187, 0.321], [1.013, 2.506, 1.295], [-0.162, 3.966, 0.979], [0.863, 2.152, 2.661], [2.215, 2.827, 0.733], [-0.741, 1.414, -0.509], [-0.969, 0.199, -1.009], [-0.844, -5.243, -0.74], [-1.377, -4.706, -2.332], [0.437, -5.036, -1.912], [1.456, -0.539, 1.114], [0.256, 4.735, 1.447], [-1.17, 3.593, 1.364], [-0.178, 3.979, -0.094]],
 "forces": [[-2.106, 0.466, -3.036], [0.893, 4.074, 1.292], [0.101, 0.413, -0.282], [0.348, -1.671, 1.122], [-4.104, 1.686, -4.462], [3.643, 0.922, 3.822], [-7.059, 1.129, 0.613], [-1.822, -6.244, -1.089], [0.42, -0.633, 0.754], [4.755, 0.66, -1.969], [0.295, 0.463, 0.034], [-0.817, -2.899, -1.267], [-0.575, -1.631, 1.735], [1.824, -0.614, 1.015], [0.232, -0.306, -0.388], [1.146, -0.639, 1.024], [1.499, 3.332, 1.869], [1.429, 0.897, -0.367], [-0.097, 0.597, -0.419]]}

C/C=C/N(C)CC(F)(F)F:

Energy above the relaxed shape: 5.667 eV

{"atoms": ["C", "C", "C", "N", "C", "C", "C", "F", "F", "F", "H", "H", "H", "H", "H", "H", "H", "H", "H", "H"],
 "positions": [[-0.183, -1.902, -2.393], [0.105, -1.594, -1.066], [-0.56, -0.509, -0.644], [-0.579, 0.083, 0.881], [0.54, -0.72, 1.728], [-0.539, 1.482, 0.97], [0.399, 2.28, 0.632], [1.545, 2.126, 1.452], [-0.014, 3.489, 1.004], [0.705, 2.254, -0.646], [-0.495, -3.043, -2.515], [0.928, -1.831, -2.969], [-0.783, -1.058, -3.015], [0.717, -1.958, -0.462], [-1.363, 0.046, -1.141], [0.457, -1.714, 1.696], [0.241, -0.159, 2.583], [1.532, -0.614, 1.343], [-0.747, 1.546, 2.134], [-1.704, 1.691, 0.577]],
 "forces": [[2.229, -1.915, -6.474], [-6.221, 6.394, -1.307], [-0.861, 2.119, 4.409], [3.066, -6.267, -4.16], [-1.817, 5.452, -1.927], [-13.301, -7.982, 6.023], [8.152, 6.935, -0.584], [-0.722, -0.426, -1.812], [0.111, 1.724, -0.769], [0.903, 0.29, -0.32], [0.206, 2.528, -0.266], [-2.732, -0.515, 1.008], [0.904, -2.468, 1.739], [5.35, -3.778, 4.459], [0.554, -0.446, -0.394], [-1.742, -3.695, 0.326], [1.129, -0.631, 1.622], [0.808, 1.189, 0.029], [0.621, 0.873, -2.072], [3.364, 0.619, 0.469]]}

CO[C@H]1C(=O)N[C@H]1c1ccc([N+](=O)[O-])cc1:

Energy above the relaxed shape: 9.937 eV

{"atoms": ["C", "O", "C", "C", "O", "N", "C", "C", "C", "C", "C", "N", "O", "O", "C", "C", "H", "H", "H", "H", "H", "H", "H", "H", "H", "H"],
 "positions": [[1.064, -2.621, -1.965], [0.524, -1.492, -1.276], [-0.188, -2.182, -0.041], [0.808, -2.731, 1.043], [1.704, -3.407, 1.294], [0.141, -1.869, 1.837], [-0.847, -1.138, 0.842], [-0.685, 0.254, 0.847], [0.513, 0.824, 0.865], [0.942, 2.003, 0.361], [-0.395, 2.77, -0.11], [-0.106, 4.31, -0.39], [1.143, 4.822, -0.036], [-1.223, 4.907, -0.953], [-1.471, 2.332, -0.21], [-1.595, 0.974, 0.046], [1.852, -3.017, -1.354], [0.57, -3.293, -2.532], [1.376, -2.184, -2.784], [-0.932, -3.005, -0.522], [0.181, -1.633, 2.992], [-1.844, -1.467, 0.983], [1.449, 0.35, 1.019], [1.701, 2.701, 0.598], [-2.559, 2.871, -0.773], [-2.767, 0.471, -0.042]],
 "forces": [[1.593, 1.909, 3.432], [-2.659, -2.869, 2.693], [0.379, -0.523, -6.643], [-4.384, 4.246, -0.504], [3.579, -3.343, -0.026], [-2.194, 3.157, 6.164], [2.11, -5.543, 3.073], [-2.943, 1.734, -4.494], [6.645, 1.2, 0.155], [-7.326, 3.561, -0.932], [19.163, 8.151, 2.053], [-0.656, 1.622, -0.628], [-6.304, -1.916, -1.958], [5.883, -1.554, 2.568], [-17.597, -4.387, -4.297], [-5.034, -3.223, 2.608], [0.366, -0.637, -0.14], [-3.533, -2.972, -0.14], [3.243, 2.688, -3.873], [1.603, 1.909, 1.233], [0.201, -1.143, -4.051], [-1.07, -0.028, 0.48], [0.239, -1.842, 1.449], [1.25, -0.294, -0.168], [3.859, -1.29, 2.026], [3.586, 1.387, -0.08]]}

CN(/C=C\Br)CCF:

Energy above the relaxed shape: 0.250 eV

{"atoms": ["C", "N", "C", "C", "Br", "C", "C", "F", "H", "H", "H", "H", "H", "H", "H", "H", "H"],
 "positions": [[0.242, 1.89, 0.241], [0.1, 0.484, 0.59], [1.267, -0.23, 0.688], [1.563, -1.54, 0.743], [0.403, -3.032, 0.682], [-1.139, -0.144, 0.174], [-1.097, -0.618, -1.298], [-1.193, 0.551, -2.1], [-0.662, 2.42, 0.533], [1.077, 2.315, 0.793], [0.401, 2.046, -0.828], [2.14, 0.406, 0.771], [2.588, -1.84, 0.871], [-1.33, -1.015, 0.796], [-1.944, 0.571, 0.345], [-0.285, -1.153, -1.537], [-2.064, -1.157, -1.483]],
 "forces": [[0.004, 0.01, 0.001], [0.058, 0.055, 0.148], [-0.05, 0.052, 0.01], [0.015, -0.026, 0.002], [0.002, -0.001, -0.006], [0.623, -0.584, -0.525], [-5.156, 2.899, 1.459], [0.489, -0.66, 0.103], [-0.002, 0.001, 0.001], [0.003, -0.002, 0.013], [-0.002, 0.001, -0.014], [0.002, 0.001, -0.002], [-0.016, 0.007, -0.005], [0.002, 0.027, 0.053], [0.009, -0.084, -0.3], [2.956, -1.784, -0.948], [1.061, 0.087, 0.007]]}

CC/C(CCC#N)=N\C:

Energy above the relaxed shape: 1.925 eV

{"atoms": ["C", "C", "C", "C", "C", "C", "N", "N", "C", "H", "H", "H", "H", "H", "H", "H", "H", "H", "H", "H", "H"],
 "positions": [[2.283, 0.694, 0.198], [1.294, 0.447, -0.891], [-0.075, 0.199, -0.399], [-0.323, -1.399, 0.054], [-1.621, -1.57, 0.725], [-1.78, -3.017, 0.953], [-1.914, -4.266, 1.215], [-0.98, 0.898, -0.017], [-0.894, 2.347, -0.373], [2.313, -0.114, 0.895], [1.947, 1.605, 0.843], [3.271, 0.979, -0.231], [1.577, -0.431, -1.485], [1.197, 1.344, -1.496], [0.529, -1.656, 0.556], [-0.384, -1.982, -0.943], [-2.446, -1.258, 0.159], [-1.631, -1.064, 1.676], [-0.961, 2.442, -1.48], [0.064, 2.708, -0.093], [-1.647, 2.979, 0.178]],
 "forces": [[0.149, 2.713, 1.229], [-0.663, 0.335, -1.38], [2.068, -6.601, 1.556], [-0.74, 2.75, -5.312], [0.541, -1.499, 1.455], [-1.314, -9.258, 2.441], [1.033, 9.263, -2.049], [-3.686, 4.493, 0.276], [-0.834, -0.23, 0.063], [0.489, -0.658, 0.289], [0.539, -1.414, -1.131], [-0.618, -0.576, 0.51], [0.117, 0.448, -0.14], [0.533, -0.066, -0.563], [1.896, -1.123, 1.565], [0.49, 0.755, 1.478], [-0.938, 0.732, -0.88], [-0.208, 0.188, 0.365], [-0.342, 0.163, 0.792], [0.945, 0.555, 0.264], [0.543, -0.972, -0.831]]}

COc1ccc(C[C@H](N)c2cccs2)cc1:

Energy above the relaxed shape: 2.705 eV

{"atoms": ["C", "O", "C", "C", "C", "C", "C", "C", "N", "C", "C", "C", "C", "S", "C", "C", "H", "H", "H", "H", "H", "H", "H", "H", "H", "H", "H", "H", "H", "H", "H"],
 "positions": [[2.908, -0.68, -4.561], [2.009, 0.278, -4.306], [1.619, 0.356, -3.04], [2.004, -0.436, -1.921], [1.502, -0.305, -0.699], [0.584, 0.713, -0.427], [0.007, 0.72, 1.004], [-1.066, -0.323, 1.267], [-2.239, -0.027, 0.316], [-1.701, -0.334, 2.578], [-1.268, -0.996, 3.718], [-1.854, -0.63, 4.936], [-2.78, 0.469, 4.748], [-2.809, 0.951, 3.034], [0.055, 1.465, -1.424], [0.629, 1.398, -2.758], [2.558, -1.615, -4.485], [3.168, -0.545, -5.736], [3.825, -0.495, -4.05], [2.778, -1.244, -2.172], [1.879, -0.988, 0.084], [0.752, 0.495, 1.733], [-0.48, 1.705, 1.173], [-0.727, -1.326, 1.072], [-3.037, -0.673, 0.316], [-1.956, -0.104, -0.632], [-0.539, -1.848, 3.647], [-1.759, -1.183, 5.771], [-3.316, 0.877, 5.449], [-0.711, 2.125, -1.249], [0.193, 1.865, -3.467]],
 "forces": [[3.401, 2.009, -5.171], [-1.478, 1.39, 0.276], [-3.067, 2.808, 2.961], [2.921, -1.903, -4.833], [-0.24, 0.397, 2.21], [-0.652, -1.839, 2.753], [-0.954, 0.94, -0.896], [-2.836, -0.377, -2.636], [0.098, -0.043, 0.468], [0.425, 1.175, 2.733], [0.811, -1.436, -1.143], [-2.713, 3.916, -3.38], [5.064, -4.207, -4.545], [0.232, -0.985, 1.499], [2.863, -0.613, -3.27], [2.902, -5.386, 6.067], [-1.253, -3.509, 0.745], [-0.453, -0.378, 2.615], [0.785, -0.239, 0.59], [-1.244, 1.132, 0.745], [-0.423, 0.61, -0.346], [0.856, 0.366, 0.478], [0.526, -0.528, 0.235], [0.665, -0.464, -0.058], [0.626, 0.032, 0.955], [0.806, 0.252, -0.964], [-0.758, 1.01, 0.02], [0.386, -1.378, 2.896], [-3.067, 2.359, 3.449], [-1.676, 1.542, 0.442], [-2.549, 3.348, -4.9]]}